Reaction enthalpies from bond strengths (computed, isolated molecules, 298.15 K, bond dissociation enthalpies in kJ/mol, machine-learned potential, ±2 kJ/mol):

O=[N+]([O-])c1cc(S)on1 + ClCl (chlorine) → O=[N+]([O-])c1noc(S)c1Cl + Cl (hydrogen chloride); broken C-H in O=[N+]([O-])c1cc(S)on1 520, Cl-Cl in ClCl (chlorine) 242; formed C-Cl in O=[N+]([O-])c1noc(S)c1Cl 421, H-Cl in Cl (hydrogen chloride) 431; ΔH 762 - 852 = -90 kJ/mol